**Geometry and vibrations (calculated, gas phase, Å, at the energy minimum)**

CCc1ccc(Cl)cn1, C7H8ClN

17
CCc1ccc(Cl)cn1
C -0.06 0.88 2.39
C 0.78 1.12 1.13
C 0.27 0.31 -0.03
C 0.96 -0.79 -0.52
C 0.43 -1.52 -1.57
C -0.78 -1.11 -2.10
Cl -1.50 -1.96 -3.42
C -1.41 0.01 -1.57
N -0.90 0.70 -0.55
H 0.28 1.50 3.21
H -1.11 1.12 2.19
H -0.01 -0.16 2.70
H 1.82 0.86 1.32
H 0.73 2.17 0.86
H 1.91 -1.08 -0.08
H 0.94 -2.38 -1.98
H -2.35 0.34 -1.98

Frequencies (harmonic, cm-1): 42, 85, 201, 217, 270, 352, 379, 415, 425, 532, 642, 655, 767, 796, 817, 848, 945, 980, 994, 1034, 1075, 1095, 1139, 1147, 1242, 1252, 1288, 1333, 1367, 1408, 1410, 1490, 1504, 1505, 1519, 1608, 1629, 3042, 3054, 3098, 3121, 3133, 3185, 3194, 3212
Zero-point energy: 355.6 kJ/mol
Entropy at 298.15 K (vibrations below 60 cm^-1 counted as 60): 381.5 J/(mol K)
Rotational constants (GHz): 4.466, 0.695, 0.633

CCc1ccc(N(C)C)cn1, C9H14N2

25
CCc1ccc(N(C)C)cn1
C -0.85 -0.66 -3.79
C 0.54 -0.47 -3.18
C 0.47 -0.23 -1.70
C 0.94 -1.15 -0.78
C 0.83 -0.89 0.58
C 0.27 0.31 1.01
N 0.18 0.65 2.36
C -0.80 1.67 2.71
C 0.30 -0.42 3.31
C -0.19 1.17 -0.00
N -0.09 0.92 -1.30
H -0.80 -0.79 -4.87
H -1.47 0.21 -3.57
H -1.34 -1.53 -3.36
H 1.16 -1.34 -3.38
H 1.02 0.39 -3.65
H 1.38 -2.08 -1.11
H 1.19 -1.62 1.29
H -0.54 2.63 2.26
H -0.78 1.81 3.79
H -1.81 1.41 2.41
H 0.20 -0.01 4.32
H -0.45 -1.21 3.18
H 1.29 -0.88 3.25
H -0.66 2.11 0.25

Frequencies (harmonic, cm-1): 39, 63, 75, 167, 184, 190, 218, 257, 276, 366, 392, 415, 448, 480, 510, 569, 648, 699, 767, 796, 826, 839, 911, 961, 968, 994, 1036, 1075, 1086, 1096, 1132, 1158, 1168, 1199, 1241, 1257, 1289, 1305, 1353, 1372, 1377, 1407, 1436, 1453, 1485, 1489, 1497, 1503, 1504, 1515, 1516, 1534, 1542, 1609, 1648, 2978, 2986, 3039, 3045, 3088, 3090, 3094, 3115, 3130, 3135, 3143, 3184, 3195, 3219
Zero-point energy: 572.9 kJ/mol
Entropy at 298.15 K (vibrations below 60 cm^-1 counted as 60): 438.0 J/(mol K)
Rotational constants (GHz): 2.940, 0.584, 0.516

CCc1ccc(N(C)C)nc1, C9H14N2

25
CCc1ccc(N(C)C)nc1
C -1.67 -2.47 2.57
C -2.24 -1.26 1.85
C -1.24 -0.59 0.96
C -0.27 0.29 1.45
C 0.66 0.85 0.60
C 0.63 0.50 -0.76
N 1.57 0.98 -1.65
C 2.38 2.11 -1.26
C 1.28 0.87 -3.07
N -0.30 -0.32 -1.25
C -1.19 -0.84 -0.40
H -2.42 -2.94 3.22
H -0.82 -2.19 3.19
H -1.33 -3.22 1.86
H -3.11 -1.56 1.25
H -2.61 -0.54 2.59
H -0.26 0.55 2.50
H 1.39 1.55 0.99
H 3.08 2.33 -2.06
H 2.97 1.88 -0.37
H 1.79 3.01 -1.06
H 0.51 1.58 -3.39
H 2.20 1.06 -3.62
H 0.93 -0.13 -3.29
H -1.93 -1.50 -0.85

Frequencies (harmonic, cm-1): 34, 67, 79, 132, 157, 168, 206, 248, 265, 354, 360, 413, 441, 499, 527, 560, 653, 699, 774, 789, 820, 828, 951, 978, 980, 988, 1036, 1075, 1088, 1095, 1132, 1160, 1172, 1208, 1249, 1257, 1281, 1314, 1354, 1364, 1400, 1412, 1435, 1444, 1477, 1493, 1494, 1503, 1504, 1512, 1514, 1529, 1556, 1607, 1661, 2986, 2997, 3035, 3037, 3077, 3086, 3102, 3114, 3118, 3137, 3143, 3166, 3170, 3224
Zero-point energy: 572.3 kJ/mol
Entropy at 298.15 K (vibrations below 60 cm^-1 counted as 60): 442.5 J/(mol K)
Rotational constants (GHz): 3.063, 0.578, 0.511

CCc1ccc(NC(C)=O)cn1, C9H12N2O

24
CCc1ccc(NC(C)=O)cn1
C -0.57 -0.23 -4.10
C -1.49 -0.69 -2.97
C -0.91 -0.39 -1.62
C -0.49 -1.39 -0.75
C 0.05 -1.07 0.49
C 0.16 0.28 0.82
N 0.68 0.77 2.03
C 1.09 0.05 3.12
C 1.51 0.90 4.30
O 1.09 -1.17 3.17
C -0.28 1.22 -0.12
N -0.80 0.91 -1.30
H 0.38 -0.76 -4.06
H -0.36 0.84 -4.00
H -1.02 -0.41 -5.07
H -1.68 -1.76 -3.05
H -2.45 -0.17 -3.06
H -0.60 -2.42 -1.04
H 0.37 -1.83 1.18
H 0.71 1.77 2.11
H 2.29 0.37 4.83
H 1.86 1.88 4.00
H 0.66 1.02 4.96
H -0.21 2.28 0.12

Frequencies (harmonic, cm-1): 28, 42, 50, 60, 124, 153, 219, 239, 316, 322, 393, 412, 431, 511, 518, 551, 619, 640, 656, 763, 785, 797, 863, 865, 922, 969, 995, 997, 1019, 1046, 1057, 1078, 1097, 1153, 1233, 1250, 1263, 1287, 1324, 1343, 1370, 1402, 1408, 1415, 1478, 1489, 1498, 1504, 1514, 1525, 1564, 1628, 1650, 1762, 3042, 3050, 3055, 3093, 3119, 3130, 3130, 3131, 3166, 3191, 3255, 3635
Zero-point energy: 523.9 kJ/mol
Entropy at 298.15 K (vibrations below 60 cm^-1 counted as 60): 459.6 J/(mol K)
Rotational constants (GHz): 3.218, 0.415, 0.379

CCc1ccc(O)nc1, C7H9NO

18
CCc1ccc(O)nc1
C -2.50 0.55 -0.63
C -1.78 -0.49 0.22
C -0.29 -0.33 0.19
C 0.35 0.69 0.91
C 1.72 0.84 0.84
C 2.42 -0.06 0.04
O 3.76 0.07 -0.05
N 1.86 -1.03 -0.65
C 0.52 -1.15 -0.57
H -2.26 1.56 -0.30
H -2.19 0.47 -1.68
H -3.58 0.43 -0.58
H -2.14 -0.43 1.25
H -2.04 -1.49 -0.14
H -0.24 1.36 1.53
H 2.24 1.61 1.39
H 4.06 -0.63 -0.64
H 0.09 -1.96 -1.14

Frequencies (harmonic, cm-1): 43, 104, 211, 223, 324, 388, 432, 437, 484, 514, 579, 657, 745, 773, 791, 847, 872, 945, 986, 987, 1039, 1076, 1096, 1142, 1194, 1245, 1276, 1306, 1333, 1362, 1370, 1414, 1456, 1495, 1505, 1513, 1536, 1639, 1664, 3038, 3042, 3082, 3117, 3122, 3166, 3175, 3221, 3793
Zero-point energy: 393.3 kJ/mol
Entropy at 298.15 K (vibrations below 60 cm^-1 counted as 60): 372.5 J/(mol K)
Rotational constants (GHz): 4.585, 0.981, 0.866

CCc1ccc(OC(C)=O)cn1, C9H11NO2

23
CCc1ccc(OC(C)=O)cn1
C -0.12 0.77 3.93
C 0.42 1.60 2.76
C 0.26 0.87 1.46
C -0.68 1.26 0.51
C -0.82 0.53 -0.67
C 0.00 -0.56 -0.84
O -0.08 -1.41 -1.93
C 0.02 -0.87 -3.18
C -0.09 -1.95 -4.21
O 0.16 0.30 -3.39
C 0.92 -0.89 0.14
N 1.05 -0.20 1.27
H -1.19 0.58 3.80
H 0.39 -0.19 3.97
H 0.02 1.29 4.87
H 1.48 1.79 2.92
H -0.09 2.56 2.70
H -1.30 2.12 0.69
H -1.54 0.81 -1.42
H 0.07 -1.53 -5.20
H -1.08 -2.40 -4.16
H 0.64 -2.73 -4.01
H 1.57 -1.75 0.01

Frequencies (harmonic, cm-1): 30, 45, 56, 76, 95, 145, 219, 254, 318, 330, 399, 420, 432, 514, 551, 597, 640, 655, 763, 771, 798, 841, 857, 923, 951, 978, 993, 1028, 1045, 1071, 1077, 1095, 1147, 1240, 1246, 1252, 1264, 1291, 1330, 1368, 1409, 1410, 1425, 1480, 1487, 1490, 1504, 1512, 1526, 1624, 1646, 1824, 3041, 3053, 3068, 3096, 3119, 3131, 3143, 3179, 3185, 3193, 3224
Zero-point energy: 489.7 kJ/mol
Entropy at 298.15 K (vibrations below 60 cm^-1 counted as 60): 456.7 J/(mol K)
Rotational constants (GHz): 3.290, 0.431, 0.404